## Computed bond dissociation enthalpy by substituent (gas phase, 298.15 K, from a machine-learned potential, ±0.5 kcal/mol)

substituent: molecule; product; bond dissociation enthalpy (kcal/mol)
mercapto: SCCCCC1CC1; [CH2]CS + [CH2]CC1CC1; 88.0
ethyl: CCCCCCC1CC1; [CH2]CCC + [CH2]CC1CC1; 88.2
isopropyl: CC(C)CCCCC1CC1; [CH2]CC(C)C + [CH2]CC1CC1; 88.7
cyclopropyl: C(CCC1CC1)CC1CC1; [CH2]CC1CC1 + [CH2]CC1CC1; 88.9
nitro: O=[N+]([O-])CCCCC1CC1; [CH2]C[N+](=O)[O-] + [CH2]CC1CC1; 91.0

4-chlorophenyl: O=CCC(O)c1ccc(Cl)cc1; [CH2]C=O + O[CH]c1ccc(Cl)cc1; 69.5
4-fluorophenyl: O=CCC(O)c1ccc(F)cc1; [CH2]C=O + O[CH]c1ccc(F)cc1; 70.1
dimethylphosphino: CP(C)C(O)CC=O; CP(C)[CH]O + [CH2]C=O; 77.6
hydroxy: O=CCC(O)O; [CH2]C=O + O[CH]O; 84.9
fluoro: O=CCC(O)F; [CH2]C=O + O[CH]F; 85.3

acetoxy: CC(=O)Oc1ccc(Cl)s1; CC(=O)Oc1c[c]c(Cl)s1 + [H]; 116.8
benzyl: Clc1ccc(Cc2ccccc2)s1; Clc1[c]cc(Cc2ccccc2)s1 + [H]; 116.8
methylthio: CSc1ccc(Cl)s1; CSc1c[c]c(Cl)s1 + [H]; 116.8
acetamido: CC(=O)Nc1ccc(Cl)s1; CC(=O)Nc1c[c]c(Cl)s1 + [H]; 117.0
vinyl: C=Cc1ccc(Cl)s1; C=Cc1c[c]c(Cl)s1 + [H]; 117.2